Computed geometry and vibrations (gas phase, Å, at the energy minimum):

N#CC(=O)CCF, C4H4FNO:

11
N#CC(=O)CCF C4H4FNO
C -0.1687 0.4247 1.4624
C 0.5625 -0.6087 -0.7001
H -1.0270 0.8351 1.9903
N 0.3083 -0.6155 -3.3240
H -1.4376 -0.3657 -0.0838
C 0.4432 -0.6217 -2.1747
F 0.8617 1.3447 1.5423
H 0.1638 -0.4907 1.9466
O 1.4394 -1.2285 -0.1591
C -0.4998 0.1895 0.0101
H -0.6458 1.1370 -0.5100

Frequencies (harmonic, cm-1): 46, 104, 150, 247, 265, 375, 522, 568, 591, 756, 884, 998, 1068, 1091, 1132, 1237, 1293, 1401, 1436, 1443, 1515, 1776, 2266, 3045, 3080, 3100, 3139
Zero-point energy: 47.9 kcal/mol
Entropy at 298.15 K (vibrations below 60 cm^-1 counted as 60): 354.7 J/(mol K)
Rotational constants (GHz): 6.274, 1.447, 1.332

N#CC(=O)C[N+](=O)[O-], C3H2N2O3:

10
N#CC(=O)C[N+](=O)[O-] C3H2N2O3
N -1.7952 1.1878 1.8343
N 0.8712 0.7468 -0.8117
C -1.4014 0.3757 1.1103
H 0.8997 -1.3407 -0.7841
O -0.0944 1.2734 -1.3432
C 0.6178 -0.5433 -0.1028
O -1.5140 -1.6161 -0.1003
H 1.2478 -0.5549 0.7829
C -0.8485 -0.6785 0.2458
O 2.0170 1.1497 -0.8311

Frequencies (harmonic, cm-1): 32, 64, 127, 194, 264, 406, 426, 578, 586, 626, 741, 798, 945, 989, 1172, 1257, 1337, 1399, 1459, 1625, 1777, 2272, 3102, 3175
Zero-point energy: 36.2 kcal/mol
Entropy at 298.15 K (vibrations below 60 cm^-1 counted as 60): 368.1 J/(mol K)
Rotational constants (GHz): 3.397, 1.599, 1.297

N#CC(=O)Cc1ccc([N+](=O)[O-])cc1, C9H6N2O3:

20
N#CC(=O)Cc1ccc([N+](=O)[O-])cc1 C9H6N2O3
O -0.0038 1.2336 -4.0467
H 1.6318 -1.7239 1.7695
C 0.0566 1.0208 0.6334
O -0.4298 -3.1405 2.1345
C 0.7351 -0.9080 -0.6432
C -0.4259 -1.9382 2.1646
H 0.6454 -0.6816 -2.7892
H -0.5636 2.7325 -0.5302
N -2.5965 -0.5672 2.7663
C 0.4880 -0.2256 -1.8250
N -0.2347 1.8114 -2.9953
C 0.0251 1.0789 -1.7479
H -0.1156 1.5011 1.5868
H 0.9220 -0.3839 2.6977
H 1.0922 -1.9284 -0.6792
C 0.7698 -1.0672 1.8615
C -0.1992 1.7178 -0.5400
C -1.6622 -1.1929 2.4932
O -0.6632 2.9512 -2.9015
C 0.5285 -0.2898 0.5908

Frequencies (harmonic, cm-1): 22, 34, 53, 55, 115, 169, 219, 246, 308, 333, 368, 417, 435, 495, 529, 581, 614, 640, 689, 711, 737, 784, 833, 851, 872, 886, 955, 986, 998, 1036, 1099, 1129, 1134, 1200, 1220, 1241, 1310, 1335, 1345, 1386, 1449, 1474, 1535, 1590, 1650, 1657, 1770, 2266, 3064, 3137, 3189, 3193, 3237, 3237
Zero-point energy: 86.9 kcal/mol
Entropy at 298.15 K (vibrations below 60 cm^-1 counted as 60): 465.6 J/(mol K)
Rotational constants (GHz): 1.620, 0.349, 0.319

N#CCC(=O)CB(O)O, C4H6BNO3:

15
N#CCC(=O)CB(O)O C4H6BNO3
H -1.0248 0.9468 0.2313
N 0.2823 2.4665 -2.1501
C 0.0417 -0.6804 -0.6959
H 1.3439 -1.4967 1.2858
C 0.0591 1.3326 -2.1386
C -0.2138 -0.1005 -2.0868
H -1.2641 -0.2608 -2.3383
C -0.6429 -0.0429 0.4744
O 0.7548 -1.6564 -0.5905
H 0.4063 -0.6294 -2.8058
H 0.4359 0.8235 3.5315
O 1.2270 -0.9037 2.0388
B 0.2226 -0.0262 1.8094
O -0.1110 0.8977 2.7462
H -1.5168 -0.6700 0.6886

Frequencies (harmonic, cm-1): 21, 41, 89, 145, 197, 318, 337, 353, 416, 461, 467, 576, 590, 626, 744, 784, 860, 870, 937, 970, 1032, 1102, 1123, 1140, 1226, 1299, 1316, 1379, 1442, 1459, 1470, 1758, 2301, 3022, 3061, 3117, 3138, 3741, 3854
Zero-point energy: 68.3 kcal/mol
Entropy at 298.15 K (vibrations below 60 cm^-1 counted as 60): 403.0 J/(mol K)
Rotational constants (GHz): 2.455, 1.021, 0.802

N#CCC(=O)CC#N, C5H4N2O:

12
N#CCC(=O)CC#N C5H4N2O
H 1.5424 -0.7692 -0.2896
N -0.1823 0.0344 -2.7449
C -0.5041 0.4436 -1.7131
O 0.6979 1.6442 1.3009
N -0.8587 -2.4821 0.8242
C 0.3193 0.7514 0.5929
H 1.6552 -0.6575 1.4779
H -1.0772 2.0053 -0.4238
H -1.7047 0.3980 -0.0089
C 0.9743 -0.6270 0.6319
C -0.8380 0.9463 -0.3834
C -0.0242 -1.6874 0.7360

Frequencies (harmonic, cm-1): 39, 72, 136, 143, 339, 349, 351, 429, 484, 542, 608, 765, 919, 952, 974, 982, 1170, 1204, 1262, 1310, 1316, 1452, 1459, 1803, 2302, 2302, 3064, 3065, 3144, 3144
Zero-point energy: 51.6 kcal/mol
Entropy at 298.15 K (vibrations below 60 cm^-1 counted as 60): 369.1 J/(mol K)
Rotational constants (GHz): 2.297, 1.964, 1.248

N#CCC(=O)CC=O, C5H5NO2:

13
N#CCC(=O)CC=O C5H5NO2
O -0.0681 -2.0901 -0.0007
H 1.0525 0.5590 -1.1526
O -1.9594 0.9943 -0.6083
C -0.8934 0.5762 -0.2341
C 0.4508 -1.4523 -0.8832
C -0.5494 0.6010 1.2549
H -0.2716 0.0539 -2.2032
C 0.1203 -0.0115 -1.1878
H 1.2090 -1.9069 -1.5405
H -1.1101 1.4050 1.7248
N 2.0200 0.8722 1.6508
C 0.8791 0.7514 1.5099
H -0.8798 -0.3522 1.6701

Frequencies (harmonic, cm-1): 41, 78, 111, 163, 192, 338, 356, 462, 481, 552, 686, 757, 776, 928, 959, 973, 1036, 1183, 1214, 1261, 1306, 1336, 1418, 1443, 1445, 1775, 1791, 2300, 2968, 3047, 3073, 3108, 3140
Zero-point energy: 58.2 kcal/mol
Entropy at 298.15 K (vibrations below 60 cm^-1 counted as 60): 378.9 J/(mol K)
Rotational constants (GHz): 2.424, 1.955, 1.354